Computed effects of one substituent (isolated molecules, 298.15 K, from a machine-learned potential, ±2 kJ/mol)

Bond dissociation enthalpy:

substituent: molecule | product | bond dissociation enthalpy (kJ/mol)
ethynyl: C#CCNC(=O)NCN(C)C | C#C[CH]NC(=O)NCN(C)C + [H] | 342.0
carboxy: CN(C)CNC(=O)NCC(=O)O | CN(C)CNC(=O)N[CH]C(=O)O + [H] | 349.8
cyano: CN(C)CNC(=O)NCC#N | CN(C)CNC(=O)N[CH]C#N + [H] | 363.8
trifluoromethyl: CN(C)CNC(=O)NCC(F)(F)F | CN(C)CNC(=O)N[CH]C(F)(F)F + [H] | 392.5
tert-butyl: CN(C)CNC(=O)NCC(C)(C)C | CN(C)CNC(=O)N[CH]C(C)(C)C + [H] | 395.1
acetamido: CC(=O)NCNC(=O)NCN(C)C | CC(=O)N[CH]NC(=O)NCN(C)C + [H] | 397.4
acetoxy: CC(=O)OCNC(=O)NCN(C)C | CC(=O)O[CH]NC(=O)NCN(C)C + [H] | 404.6
methoxy: COCNC(=O)NCN(C)C | CO[CH]NC(=O)NCN(C)C + [H] | 410.1

Deprotonation enthalpy:

substituent: molecule | product | deprotonation enthalpy (kJ/mol)
carbamoyl: COC(=O)COC(=O)C(N)C(N)=O | COC(=O)COC(=O)C([NH-])C(N)=O | 1552.3
acetamido: COC(=O)COC(=O)C(N)NC(C)=O | COC(=O)COC(=O)C([NH-])NC(C)=O | 1553.8
hydroxymethyl: COC(=O)COC(=O)C(N)CO | COC(=O)COC(=O)C([NH-])CO | 1564.8
phenyl: COC(=O)COC(=O)C(N)c1ccccc1 | COC(=O)COC(=O)C([NH-])c1ccccc1 | 1584.6
methoxycarbonyl: COC(=O)COC(=O)C(N)C(=O)OC | COC(=O)COC(=O)C([NH-])C(=O)OC | 1589.0
dimethylamino: COC(=O)COC(=O)C(N)N(C)C | COC(=O)COC(=O)C([NH-])N(C)C | 1591.9
cyclopropyl: COC(=O)COC(=O)C(N)C1CC1 | COC(=O)COC(=O)C([NH-])C1CC1 | 1596.0
isopropyl: COC(=O)COC(=O)C(N)C(C)C | COC(=O)COC(=O)C([NH-])C(C)C | 1609.3

Hydrolysis of the C(=O)-N bond with O:

substituent: molecule | product | reaction enthalpy (kJ/mol)
fluoro: CC(C)(C)COC(=O)NCF | CC(C)(C)COC(=O)O + NCF | 16.9
carboxy: CC(C)(C)COC(=O)NCC(=O)O | CC(C)(C)COC(=O)O + NCC(=O)O | 30.7
mercapto: CC(C)(C)COC(=O)NCS | CC(C)(C)COC(=O)O + NCS | 31.9
dimethylamino: CN(C)CNC(=O)OCC(C)(C)C | CC(C)(C)COC(=O)O + CN(C)CN | 33.4
hydroxymethyl: CC(C)(C)COC(=O)NCCO | CC(C)(C)COC(=O)O + NCCO | 33.4
methylthio: CSCNC(=O)OCC(C)(C)C | CC(C)(C)COC(=O)O + CSCN | 33.6
vinyl: C=CCNC(=O)OCC(C)(C)C | C=CCN + CC(C)(C)COC(=O)O | 33.6
acetyl: CC(=O)CNC(=O)OCC(C)(C)C | CC(=O)CN + CC(C)(C)COC(=O)O | 35.8